Computed bonds broken and formed (gas phase, 298.15 K, bond dissociation enthalpies in kJ/mol, ±3 kJ/mol):

COC(=O)COC(=O)C(N)NC(C)=O + hydrogen bromide, Br → bromomethane, CBr + CC(=O)NC(N)C(=O)OCC(=O)O: ΔH -22.5 kJ/mol
  broken: C-O in COC(=O)COC(=O)C(N)NC(C)=O 373.9, Br-H in hydrogen bromide, Br 364.7
  formed: C-Br in bromomethane, CBr 293.5, O-H in CC(=O)NC(N)C(=O)OCC(=O)O 467.6